## Bond strengths (calculated, gas phase, 298.15 K, ±0.5 kcal/mol)

### CC(CCc1ccccc1)CC(C)(C)C

bond: radicals formed; bond dissociation enthalpy (kcal/mol)
C-H: CC(CCc1cc[c]cc1)CC(C)(C)C + [H]; 112.6
C-H: CC(CCc1c[c]ccc1)CC(C)(C)C + [H]; 112.4
C-H: CC(CCc1[c]cccc1)CC(C)(C)C + [H]; 112.4
C-C: [CH2]CC(C)CC(C)(C)C + [c]1ccccc1; 102.7
C-H: [CH2]C(C)(C)CC(C)CCc1ccccc1 + [H]; 101.4
C-H: [CH2]C(CCc1ccccc1)CC(C)(C)C + [H]; 100.9
C-H: CC([CH]Cc1ccccc1)CC(C)(C)C + [H]; 97.5
C-H: CC([CH]C(C)(C)C)CCc1ccccc1 + [H]; 97.3
C-H: C[C](CCc1ccccc1)CC(C)(C)C + [H]; 94.0
C-H: CC(C[CH]c1ccccc1)CC(C)(C)C + [H]; 88.7
C-C: C[CH]CC(C)(C)C + [CH2]Cc1ccccc1; 86.1
C-C: [CH3] + CC(C)(C)C[CH]CCc1ccccc1; 85.9
C-C: C[CH]CCc1ccccc1 + [CH2]C(C)(C)C; 85.9
C-C: C[C](C)CC(C)CCc1ccccc1 + [CH3]; 84.6
C-C: [CH2]C(C)CCc1ccccc1 + C[C](C)C; 84.2
C-C: [CH2]C(C)CC(C)(C)C + [CH2]c1ccccc1; 77.3

### CC(CCc1ccccc1)CS(C)(=O)=O

C-H: CC(CCc1cc[c]cc1)CS(C)(=O)=O + [H]; 112.6
C-H: CC(CCc1c[c]ccc1)CS(C)(=O)=O + [H]; 112.5
C-H: CC(CCc1[c]cccc1)CS(C)(=O)=O + [H]; 112.5
C-H: [CH2]S(=O)(=O)CC(C)CCc1ccccc1 + [H]; 104.1
C-C: [CH2]CC(C)CS(C)(=O)=O + [c]1ccccc1; 103.2
C-H: [CH2]C(CCc1ccccc1)CS(C)(=O)=O + [H]; 101.9
C-H: CC([CH]S(C)(=O)=O)CCc1ccccc1 + [H]; 98.3
C-H: CC([CH]Cc1ccccc1)CS(C)(=O)=O + [H]; 98.3
C-H: C[C](CCc1ccccc1)CS(C)(=O)=O + [H]; 95.2
C-C: C[CH]CCc1ccccc1 + [CH2]S(C)(=O)=O; 91.8
C-H: CC(C[CH]c1ccccc1)CS(C)(=O)=O + [H]; 87.5
C-C: C[CH]CS(C)(=O)=O + [CH2]Cc1ccccc1; 87.0
C-C: [CH3] + CS(=O)(=O)C[CH]CCc1ccccc1; 84.4
C-C: [CH2]C(C)CS(C)(=O)=O + [CH2]c1ccccc1; 78.6
C-S: [CH2]C(C)CCc1ccccc1 + C[S](=O)=O; 72.7
C-S: CC(CCc1ccccc1)C[S](=O)=O + [CH3]; 71.8

### CC(CCl)CC#N

C-C: [CH2]C(C)CCl + [C]#N; 121.8
C-H: [CH2]C(CCl)CC#N + [H]; 102.3
C-H: CC([CH]Cl)CC#N + [H]; 98.3
C-H: C[C](CCl)CC#N + [H]; 97.1
C-H: CC([CH]C#N)CCl + [H]; 94.1
C-C: [CH3] + N#CC[CH]CCl; 90.1
C-C: C[CH]CC#N + [CH2]Cl; 89.0
C-Cl: [CH2]C(C)CC#N + [Cl]; 85.5
C-C: C[CH]CCl + [CH2]C#N; 81.4

### CC(CCl)CC(F)(F)F

C-F: CC(CCl)C[C](F)F + [F]; 126.9
C-H: CC([CH]C(F)(F)F)CCl + [H]; 102.4
C-H: [CH2]C(CCl)CC(F)(F)F + [H]; 102.2
C-C: [CH2]C(C)CCl + F[C](F)F; 100.7
C-H: CC([CH]Cl)CC(F)(F)F + [H]; 98.0
C-H: C[C](CCl)CC(F)(F)F + [H]; 96.3
C-C: C[CH]CCl + [CH2]C(F)(F)F; 89.5
C-C: [CH3] + FC(F)(F)C[CH]CCl; 88.2
C-C: C[CH]CC(F)(F)F + [CH2]Cl; 86.8
C-Cl: [CH2]C(C)CC(F)(F)F + [Cl]; 85.4

### CC(CCl)CC(N)=O

N-H: CC(CCl)CC([NH])=O + [H]; 112.5
C-H: [CH2]C(CCl)CC(N)=O + [H]; 102.2
C-N: CC(CCl)C[C]=O + [NH2]; 99.5
C-H: CC([CH]Cl)CC(N)=O + [H]; 98.5
C-H: CC([CH]C(N)=O)CCl + [H]; 96.0
C-H: C[C](CCl)CC(N)=O + [H]; 95.3
C-C: [CH2]C(C)CCl + N[C]=O; 88.7
C-C: C[CH]CC(N)=O + [CH2]Cl; 88.7
C-C: [CH3] + NC(=O)C[CH]CCl; 88.4
C-Cl: [CH2]C(C)CC(N)=O + [Cl]; 86.5
C-C: C[CH]CCl + [CH2]C(N)=O; 85.1

### CC(CCl)CC1CC1

C-H: CC(CCl)CC1[CH]C1 + [H]; 108.6
C-H: CC(CCl)C[C]1CC1 + [H]; 106.0
C-H: [CH2]C(CCl)CC1CC1 + [H]; 102.1
C-C: [CH2]C(C)CCl + [CH]1CC1; 99.1
C-H: CC([CH]Cl)CC1CC1 + [H]; 98.2
C-H: CC([CH]C1CC1)CCl + [H]; 97.6
C-H: C[C](CCl)CC1CC1 + [H]; 95.1
C-C: C[CH]CC1CC1 + [CH2]Cl; 88.2
C-C: [CH3] + ClC[CH]CC1CC1; 87.8
C-Cl: [CH2]C(C)CC1CC1 + [Cl]; 86.3
C-C: C[CH]CCl + [CH2]C1CC1; 84.6

### CC(CCl)CCO

O-H: CC(CCl)CC[O] + [H]; 106.2
C-H: [CH2]C(CCl)CCO + [H]; 102.3
C-H: CC([CH]CO)CCl + [H]; 100.3
C-H: CC([CH]Cl)CCO + [H]; 97.8
C-H: C[C](CCl)CCO + [H]; 95.5
C-O: [CH2]CC(C)CCl + [OH]; 94.4
C-H: CC(CCl)C[CH]O + [H]; 94.0
C-C: C[CH]CCO + [CH2]Cl; 87.9
C-C: C[CH]CCl + [CH2]CO; 87.5
C-C: [CH2]C(C)CCl + [CH2]O; 87.1
C-C: [CH3] + OCC[CH]CCl; 87.0
C-Cl: [CH2]C(C)CCO + [Cl]; 86.0

### CC(CCl)CCl

C-H: [CH2]C(CCl)CCl + [H]; 102.1
C-H: CC([CH]Cl)CCl + [H]; 98.1
C-H: C[C](CCl)CCl + [H]; 96.2
C-C: [CH3] + ClC[CH]CCl; 88.8
C-C: C[CH]CCl + [CH2]Cl; 86.6
C-Cl: [CH2]C(C)CCl + [Cl]; 85.5